Geometry, computed (gas phase, Å, at the energy minimum):

OB(O)[C@H]1OCC[C@@H]1Sc1cnsc1, C7H10BNO3S2

Rotational constants (GHz): 0.901, 0.401, 0.313

24
OB(O)[C@H]1OCC[C@@H]1Sc1cnsc1 C7H10BNO3S2
O -0.964 -1.305 2.700
B -0.544 -1.180 1.417
O 0.020 -2.230 0.766
C -0.696 0.206 0.664
O -1.312 1.128 1.577
C -0.951 2.426 1.130
C 0.528 2.303 0.797
C 0.628 0.881 0.216
S 0.811 1.018 -1.591
C 0.722 -0.674 -2.057
C -0.447 -1.328 -2.531
N -0.332 -2.606 -2.825
S 1.217 -3.080 -2.531
C 1.767 -1.566 -2.015
H -1.327 -0.465 3.001
H 0.042 -3.021 1.309
H -1.339 0.102 -0.218
H -1.171 3.132 1.926
H -1.531 2.688 0.239
H 0.874 3.066 0.101
H 1.121 2.372 1.707
H 1.503 0.355 0.592
H -1.402 -0.839 -2.670
H 2.782 -1.379 -1.705

OB(O)[C@H]1OCCCC[C@H]1CCCc1ccccc1, C15H23BO3

Rotational constants (GHz): 0.775, 0.234, 0.211

42
OB(O)[C@H]1OCCCC[C@H]1CCCc1ccccc1 C15H23BO3
O 0.181 0.566 -2.468
B 0.818 0.828 -1.296
O 2.089 0.401 -1.080
C 0.059 1.681 -0.185
O -1.289 1.853 -0.668
C -1.802 3.166 -0.495
C -2.309 3.443 0.907
C -1.300 3.154 2.015
C -0.987 1.664 2.154
C 0.131 1.130 1.254
C 0.205 -0.399 1.334
C -0.933 -1.151 0.649
C -0.620 -2.645 0.497
C 0.549 -2.882 -0.422
C 0.419 -2.655 -1.793
C 1.507 -2.789 -2.648
C 2.750 -3.161 -2.142
C 2.891 -3.401 -0.779
C 1.797 -3.262 0.070
H -0.703 0.947 -2.405
H 2.401 -0.179 -1.780
H 0.527 2.674 -0.172
H -2.617 3.268 -1.212
H -1.025 3.890 -0.764
H -3.202 2.838 1.085
H -2.621 4.490 0.943
H -1.720 3.516 2.955
H -0.380 3.724 1.852
H -0.703 1.443 3.185
H -1.904 1.103 1.961
H 1.079 1.507 1.653
H 1.151 -0.717 0.897
H 0.238 -0.693 2.389
H -1.862 -1.034 1.210
H -1.122 -0.732 -0.342
H -1.500 -3.160 0.108
H -0.404 -3.074 1.479
H -0.539 -2.349 -2.194
H 1.385 -2.601 -3.705
H 3.597 -3.270 -2.804
H 3.851 -3.692 -0.376
H 1.915 -3.441 1.131

OB(O)[C@H]1OCCCC[C@@H]1CCCc1ccccc1, C15H23BO3

Rotational constants (GHz): 0.658, 0.164, 0.147

42
OB(O)[C@H]1OCCCC[C@@H]1CCCc1ccccc1 C15H23BO3
O -0.827 -0.903 3.154
B -1.542 -1.687 2.300
O -2.858 -1.911 2.539
C -0.863 -2.337 1.011
O -1.933 -3.052 0.374
C -1.524 -4.068 -0.528
C -1.564 -3.606 -1.976
C -1.037 -2.184 -2.164
C 0.172 -1.836 -1.296
C -0.176 -1.306 0.101
C 1.086 -0.757 0.799
C 1.126 0.764 0.893
C 1.176 1.468 -0.465
C 1.218 2.963 -0.313
C 0.041 3.709 -0.271
C 0.074 5.086 -0.075
C 1.292 5.738 0.082
C 2.473 5.005 0.041
C 2.433 3.629 -0.154
H -1.379 -0.585 3.872
H -3.196 -2.487 1.842
H -0.102 -3.068 1.320
H -0.517 -4.396 -0.256
H -2.196 -4.915 -0.383
H -0.969 -4.310 -2.564
H -2.585 -3.665 -2.354
H -0.786 -2.045 -3.217
H -1.834 -1.473 -1.941
H 0.753 -1.058 -1.795
H 0.845 -2.696 -1.204
H -0.881 -0.480 -0.047
H 1.161 -1.158 1.810
H 1.970 -1.110 0.259
H 0.250 1.111 1.447
H 1.999 1.070 1.474
H 2.057 1.128 -1.014
H 0.302 1.191 -1.059
H -0.910 3.206 -0.394
H -0.849 5.648 -0.049
H 1.320 6.809 0.229
H 3.424 5.505 0.158
H 3.356 3.064 -0.188